Calculated conformers (gas phase, atoms numbered as in the SMILES, hydrogens last, ±0.1 kcal/mol)

O/N=C(/N=N/C1CCCCC1)N1CCc2cncnc21

conformer: shape | relative energy (kcal/mol)
1: H21-O1-N2-C3 178°; N2-C3-N4-N5 -162°; N4-N5-C6-C7 117°; N2-C3-N12-C13 49°; N5 on C6 equatorial | 0.00
2: H21-O1-N2-C3 -177°; N2-C3-N4-N5 177°; N4-N5-C6-C7 -120°; N2-C3-N12-C13 -104°; N5 on C6 equatorial | 1.66
3: H21-O1-N2-C3 -180°; N2-C3-N4-N5 52°; N4-N5-C6-C7 125°; N2-C3-N12-C13 36°; N5 on C6 equatorial | 1.80
4: H21-O1-N2-C3 45°; N2-C3-N4-N5 48°; N4-N5-C6-C7 119°; N2-C3-N12-C13 157°; N5 on C6 equatorial; hydrogen bond O1-H···N19 1.75 Å | 3.66
5: H21-O1-N2-C3 -173°; N2-C3-N4-N5 47°; N4-N5-C6-C7 -9°; N2-C3-N12-C13 -146°; N5 on C6 equatorial | 5.28

O/N=C(\N=N/C1CCCCC1)N1CCc2cncnc21

1: H21-O1-N2-C3 -174°; N2-C3-N4-N5 -75°; N4-N5-C6-C7 126°; N2-C3-N12-C13 -7°; N5 on C6 equatorial | 0.00
2: H21-O1-N2-C3 174°; N2-C3-N4-N5 76°; N4-N5-C6-C7 -128°; N2-C3-N12-C13 5°; N5 on C6 axial | 1.03

O/N=C(\N=N\C1CCCCC1)N1CCc2cncnc21

1: H21-O1-N2-C3 -177°; N2-C3-N4-N5 -143°; N4-N5-C6-C7 112°; N2-C3-N12-C13 15°; N5 on C6 axial | 0.00
2: H21-O1-N2-C3 14°; N2-C3-N4-N5 -28°; N4-N5-C6-C7 105°; N2-C3-N12-C13 -10°; N5 on C6 axial; hydrogen bond O1-H···N5 1.75 Å | 0.12
3: H21-O1-N2-C3 -176°; N2-C3-N4-N5 -78°; N4-N5-C6-C7 100°; N2-C3-N12-C13 -3°; N5 on C6 axial | 0.42
4: H21-O1-N2-C3 -177°; N2-C3-N4-N5 -117°; N4-N5-C6-C7 -134°; N2-C3-N12-C13 6°; N5 on C6 axial | 1.03
5: H21-O1-N2-C3 176°; N2-C3-N4-N5 121°; N4-N5-C6-C7 115°; N2-C3-N12-C13 -9° | 5.72